Geometry (computed, gas phase, Å, at the energy minimum)

23
C8H12O3
H -0.82 -0.07 -1.78
O -0.52 0.35 2.63
H -0.66 -2.42 -2.48
H 0.97 2.70 -0.19
H -0.32 -3.60 -1.20
H -1.26 1.45 0.08
C -1.38 0.03 1.64
H -2.22 -0.63 -0.83
H 1.17 -0.30 0.52
H 0.46 2.12 2.23
C -0.87 -2.70 -1.45
H 2.87 2.18 -1.63
H 2.82 0.42 -1.08
C -1.13 -0.48 -0.81
C 2.41 1.41 -1.02
C 0.61 1.05 2.10
H -1.94 -2.90 -1.35
O -0.47 -1.69 -0.55
O -2.43 -0.51 1.83
C 0.68 0.67 0.62
C 1.37 1.68 -0.23
C -0.81 0.49 0.30
H 1.49 0.74 2.66

Structure: C=C[C@H]1COC(=O)[C@@H]1COC

22
C8H13N
C -0.49 -0.19 0.61
N 1.36 -3.06 2.22
H -1.67 -1.47 -0.67
C 0.12 2.33 0.14
H -1.31 0.03 1.29
H 0.85 0.54 -2.29
C -0.87 -2.69 0.89
C 0.37 -2.91 1.64
H -1.11 -3.62 0.36
H -0.65 3.07 0.33
C -0.74 -1.52 -0.09
H 1.97 2.95 -1.02
C 0.94 0.95 -1.29
H -1.21 1.04 -1.00
H 0.42 -0.27 1.22
H 1.78 0.47 -0.78
H 0.44 2.98 -1.92
H 0.07 -1.73 -0.79
C 0.99 2.48 -1.13
C -0.31 0.94 -0.38
H -1.67 -2.51 1.61
H 0.74 2.22 1.03

Structure: N#CCCCC1CCC1